# Enthalpies of isomers of C6H6F2N4, computed (gas phase, 298.15 K, ±0.5 kcal/mol)

| isomer | relative enthalpy (kcal/mol) |
| --- | --- |
| CCn1nc(C(F)F)nc1C#N | 0.0 |
| N#Cc1ccc(N(N)C(F)F)[nH]1 | 12.0 |
| C=Cc1nncnc1NC(F)F | 14.8 |